# Geometry and vibrations (computed, gas phase, Å, at the energy minimum)

## COC(=O)[C@H]1NCCCN1C(C)(C)C, C10H20N2O2

Frequencies (harmonic, cm-1): 42, 51, 87, 130, 149, 169, 198, 218, 229, 250, 265, 287, 316, 321, 335, 352, 361, 391, 399, 462, 474, 496, 548, 579, 715, 764, 787, 814, 835, 885, 902, 927, 927, 942, 960, 975, 989, 1032, 1045, 1050, 1057, 1102, 1158, 1164, 1185, 1187, 1217, 1225, 1237, 1248, 1263, 1272, 1312, 1330, 1369, 1390, 1395, 1400, 1402, 1410, 1419, 1430, 1474, 1480, 1485, 1489, 1495, 1497, 1502, 1507, 1509, 1513, 1517, 1518, 1535, 1788, 3001, 3030, 3036, 3038, 3044, 3063, 3064, 3081, 3108, 3111, 3114, 3116, 3121, 3124, 3126, 3133, 3144, 3144, 3179, 3513
Zero-point energy: 8.272 eV
Entropy at 298.15 K (vibrations below 60 cm^-1 counted as 60): 499.5 J/(mol K)
Rotational constants (GHz): 0.800, 0.702, 0.470

34
COC(=O)[C@H]1NCCCN1C(C)(C)C C10H20N2O2
C 1.552 -1.029 -3.305
O 0.590 -1.227 -2.262
C 1.043 -0.938 -1.029
O 2.157 -0.524 -0.820
C -0.042 -1.182 0.021
N 0.434 -2.235 0.900
C 1.442 -1.790 1.865
C 1.006 -0.537 2.609
C 0.589 0.537 1.615
N -0.467 0.017 0.742
C -1.205 1.046 -0.032
C -0.297 1.957 -0.868
C -2.219 0.373 -0.955
C -1.995 1.906 0.957
H 1.874 0.009 -3.329
H 1.045 -1.297 -4.225
H 2.418 -1.664 -3.142
H -0.901 -1.582 -0.507
H -0.373 -2.574 1.410
H 2.367 -1.596 1.323
H 1.628 -2.615 2.552
H 0.157 -0.770 3.256
H 1.818 -0.164 3.235
H 0.196 1.395 2.154
H 1.467 0.869 1.051
H -0.901 2.716 -1.367
H 0.238 1.402 -1.637
H 0.435 2.470 -0.245
H -2.868 1.136 -1.381
H -1.743 -0.153 -1.782
H -2.839 -0.329 -0.397
H -2.637 2.595 0.409
H -2.618 1.272 1.587
H -1.350 2.505 1.597

## COC(=O)[C@H]1NCCc2ncoc21, C8H10N2O3

Frequencies (harmonic, cm-1): 40, 70, 79, 146, 170, 196, 228, 282, 318, 324, 375, 398, 494, 525, 638, 665, 672, 704, 759, 800, 844, 870, 895, 937, 944, 951, 999, 1047, 1111, 1120, 1139, 1168, 1186, 1207, 1214, 1233, 1260, 1266, 1302, 1324, 1354, 1374, 1385, 1420, 1479, 1487, 1497, 1498, 1507, 1511, 1543, 1691, 1801, 3040, 3047, 3051, 3070, 3090, 3110, 3154, 3187, 3285, 3507
Zero-point energy: 5.021 eV
Entropy at 298.15 K (vibrations below 60 cm^-1 counted as 60): 440.1 J/(mol K)
Rotational constants (GHz): 1.310, 0.671, 0.489

23
COC(=O)[C@H]1NCCc2ncoc21 C8H10N2O3
C 3.586 -1.162 0.425
O 2.436 -0.810 -0.357
C 1.268 -1.070 0.232
O 1.147 -1.600 1.306
C 0.105 -0.570 -0.607
N -1.059 -1.400 -0.325
C -2.339 -0.767 -0.642
C -2.632 0.519 0.146
C -1.399 1.347 0.099
N -1.265 2.711 0.355
C -0.016 2.941 0.135
O 0.717 1.865 -0.247
C -0.199 0.850 -0.256
H 4.442 -0.907 -0.187
H 3.574 -2.224 0.652
H 3.591 -0.596 1.353
H 0.385 -0.652 -1.659
H -1.021 -1.655 0.656
H -2.337 -0.535 -1.709
H -3.121 -1.504 -0.473
H -3.472 1.056 -0.295
H -2.901 0.286 1.179
H 0.511 3.875 0.218

## COC(=O)[C@H]1NCN[C@H]1C(=O)N[C@H]1CCOC1, C10H17N3O4

Frequencies (harmonic, cm-1): 15, 26, 47, 52, 66, 82, 111, 119, 127, 163, 179, 216, 244, 271, 295, 337, 380, 396, 438, 488, 573, 619, 637, 682, 705, 729, 757, 770, 825, 838, 848, 900, 908, 920, 924, 940, 953, 975, 983, 1009, 1016, 1048, 1070, 1081, 1107, 1122, 1134, 1176, 1178, 1186, 1214, 1217, 1223, 1232, 1234, 1247, 1271, 1286, 1295, 1303, 1327, 1340, 1363, 1381, 1385, 1402, 1408, 1438, 1474, 1494, 1496, 1497, 1507, 1521, 1539, 1541, 1553, 1729, 1797, 3015, 3028, 3048, 3066, 3073, 3075, 3092, 3095, 3104, 3117, 3121, 3139, 3153, 3182, 3509, 3563, 3568
Zero-point energy: 7.831 eV
Entropy at 298.15 K (vibrations below 60 cm^-1 counted as 60): 554.5 J/(mol K)
Rotational constants (GHz): 0.779, 0.305, 0.255

34
COC(=O)[C@H]1NCN[C@H]1C(=O)N[C@H]1CCOC1 C10H17N3O4
C -0.861 1.109 4.176
O -0.610 -0.180 3.600
C -1.238 -0.390 2.445
O -2.085 0.328 1.977
C -0.734 -1.637 1.763
N -1.747 -2.179 0.877
C -1.017 -2.977 -0.080
N 0.310 -2.332 -0.257
C 0.501 -1.382 0.843
C 0.559 0.069 0.372
O 0.839 0.968 1.155
N 0.252 0.263 -0.921
C 0.298 1.582 -1.518
C 1.717 1.970 -1.938
C 1.870 1.263 -3.292
O 0.551 0.889 -3.715
C -0.385 1.543 -2.869
H -0.262 1.145 5.078
H -0.553 1.878 3.473
H -1.917 1.220 4.407
H -0.460 -2.376 2.516
H -2.214 -1.400 0.426
H -0.894 -3.992 0.304
H -1.561 -3.025 -1.021
H 1.046 -3.023 -0.258
H 1.427 -1.561 1.388
H 0.191 -0.566 -1.495
H -0.140 2.290 -0.819
H 2.454 1.661 -1.202
H 1.778 3.051 -2.054
H 2.322 1.913 -4.043
H 2.460 0.350 -3.222
H -1.309 0.969 -2.879
H -0.587 2.561 -3.218

## COC(=O)[C@H]1NCN[C@@H]1C(=O)N[C@@H]1CCOC1, C10H17N3O4

Frequencies (harmonic, cm-1): 20, 22, 34, 53, 67, 82, 99, 117, 154, 160, 184, 205, 247, 266, 295, 333, 372, 410, 442, 510, 566, 618, 657, 685, 723, 738, 774, 796, 820, 829, 845, 873, 889, 918, 937, 945, 960, 967, 981, 990, 994, 1042, 1072, 1107, 1112, 1123, 1125, 1130, 1169, 1186, 1218, 1222, 1234, 1237, 1240, 1266, 1271, 1288, 1302, 1309, 1316, 1332, 1355, 1359, 1395, 1398, 1418, 1465, 1474, 1482, 1495, 1502, 1509, 1509, 1530, 1534, 1553, 1733, 1804, 2997, 3011, 3056, 3066, 3075, 3084, 3100, 3104, 3120, 3134, 3147, 3148, 3150, 3178, 3551, 3562, 3585
Zero-point energy: 7.839 eV
Entropy at 298.15 K (vibrations below 60 cm^-1 counted as 60): 554.0 J/(mol K)
Rotational constants (GHz): 1.245, 0.225, 0.214

34
COC(=O)[C@H]1NCN[C@@H]1C(=O)N[C@@H]1CCOC1 C10H17N3O4
C 0.995 4.987 1.233
O 0.788 3.580 1.055
C 1.798 2.948 0.422
O 2.768 3.518 -0.002
C 1.544 1.463 0.297
N 1.246 0.861 1.598
C -0.217 0.830 1.740
N -0.813 1.191 0.437
C 0.282 1.157 -0.530
C 0.434 -0.226 -1.167
O 1.455 -0.555 -1.754
N -0.640 -1.023 -1.027
C -0.638 -2.383 -1.525
C -2.036 -3.010 -1.385
C -1.880 -3.992 -0.208
O -0.658 -3.647 0.427
C 0.210 -3.292 -0.637
H 1.105 5.478 0.270
H 0.115 5.348 1.752
H 1.889 5.161 1.825
H 2.431 1.023 -0.147
H 1.608 -0.082 1.598
H -0.552 1.547 2.486
H -0.524 -0.170 2.046
H -1.144 2.143 0.498
H 0.107 1.872 -1.334
H -1.396 -0.657 -0.470
H -0.271 -2.373 -2.549
H -2.330 -3.523 -2.297
H -2.783 -2.245 -1.181
H -2.673 -3.922 0.531
H -1.826 -5.022 -0.574
H 1.087 -2.798 -0.233
H 0.516 -4.185 -1.195

## COC(=O)[C@H]1NCOC[C@H]1C(=O)CF, C8H12FNO4

Frequencies (harmonic, cm-1): 42, 52, 71, 102, 112, 136, 143, 178, 200, 251, 263, 281, 346, 382, 408, 441, 512, 532, 574, 584, 603, 713, 771, 800, 874, 898, 926, 959, 966, 1015, 1049, 1059, 1089, 1110, 1121, 1164, 1186, 1188, 1202, 1219, 1234, 1236, 1267, 1298, 1334, 1342, 1354, 1387, 1402, 1421, 1428, 1476, 1479, 1497, 1503, 1507, 1518, 1520, 1766, 1813, 3025, 3058, 3068, 3076, 3076, 3110, 3123, 3140, 3151, 3155, 3182, 3538
Zero-point energy: 5.704 eV
Entropy at 298.15 K (vibrations below 60 cm^-1 counted as 60): 489.5 J/(mol K)
Rotational constants (GHz): 0.843, 0.652, 0.499

26
COC(=O)[C@H]1NCOC[C@H]1C(=O)CF C8H12FNO4
C -1.009 -2.609 1.496
O -0.956 -1.198 1.243
C 0.288 -0.690 1.167
O 1.283 -1.327 1.384
C 0.214 0.758 0.718
N 1.410 1.488 1.103
C 2.550 1.223 0.259
O 2.290 1.412 -1.125
C 1.281 0.516 -1.550
C -0.023 0.824 -0.821
C -1.142 -0.070 -1.293
O -0.951 -1.082 -1.931
C -2.571 0.325 -0.981
F -2.634 1.497 -0.249
H -0.554 -3.149 0.670
H -0.485 -2.845 2.418
H -2.062 -2.851 1.579
H -0.642 1.202 1.222
H 1.203 2.478 1.085
H 3.344 1.917 0.517
H 2.874 0.197 0.430
H 1.160 0.648 -2.622
H 1.586 -0.519 -1.365
H -0.308 1.858 -1.031
H -3.109 0.470 -1.917
H -3.038 -0.472 -0.406